A relaxed molecule, calculated positions (Å). Atoms in the order of the SMILES, hydrogens last

CS[C@H]1COC(=O)[C@@H]1OC(C)=O

Bonds of each atom but hydrogen, with their lengths:
C1: S2 1.803, H13 1.087, H14 1.088, H15 1.087
S2: C1 1.803, C3 1.796
C3: S2 1.796, C4 1.524, C8 1.515, H16 1.093
C4: C3 1.524, O5 1.443, H17 1.084, H18 1.089
O5: C4 1.443, C6 1.355
C6: O5 1.355, O7 1.191, C8 1.524
O7: C6 1.191
C8: C3 1.515, C6 1.524, O9 1.408, H19 1.091
O9: C8 1.408, C10 1.358
C10: O9 1.358, C11 1.494, O12 1.202
C11: C10 1.494, H20 1.087, H21 1.084, H22 1.089
O12: C10 1.202

22
CS[C@H]1COC(=O)[C@@H]1OC(C)=O
C 0.507 2.584 -0.260
S 1.367 1.567 0.955
C 0.120 0.341 1.366
C -1.080 0.843 2.161
O -2.086 -0.180 2.006
C -1.822 -0.934 0.912
O -2.487 -1.864 0.577
C -0.580 -0.375 0.229
O 0.181 -1.410 -0.348
C 0.627 -1.194 -1.612
C 1.444 -2.354 -2.081
O 0.385 -0.198 -2.239
H 0.314 2.023 -1.171
H -0.413 3.004 0.141
H 1.187 3.402 -0.486
H 0.654 -0.407 1.957
H -0.876 0.956 3.220
H -1.469 1.779 1.762
H -0.904 0.324 -0.544
H 0.880 -3.275 -1.954
H 1.711 -2.208 -3.121
H 2.343 -2.427 -1.471